Acidities, calculated (isolated molecules, 298.15 K, machine-learned potential, ±2 kJ/mol):

**SCOc1c[nH]nn1**

ion formed: atom; deprotonation enthalpy (kJ/mol)
SCOc1c[n-]nn1: N; 1403
[S-]COc1c[nH]nn1: S; 1428

**SCSc1nnsn1**

[S-]CSc1nnsn1: S; 1411

**SCc1cc(Br)nnn1**

[S-]Cc1cc(Br)nnn1: S; 1399

**Sc1[nH]c(C#Cc2cn[nH]c2)cc1CC1CCCC1**

[S-]c1[nH]c(C#Cc2cn[nH]c2)cc1CC1CCCC1: S; 1384
Sc1[nH]c(C#Cc2cn[n-]c2)cc1CC1CCCC1: N; 1425
Sc1[n-]c(C#Cc2cn[nH]c2)cc1CC1CCCC1: N; 1432

**Sc1c[nH]nn1**

[S-]c1c[nH]nn1: S; 1420

**Sc1ccc(Cl)c(Br)c1**

[S-]c1ccc(Cl)c(Br)c1: S; 1379